Calculated positions (Å), relaxed positions (Å), forces (eV/Å, ±0.009) and work on the way back, half of force times distance (eV), distorted molecules. Atoms in the order of the SMILES, hydrogens last

# C=C(C)[C@@H]1O[C@@H]1c1ccc(Cl)cc1

atom  x (Å)   y (Å)   z (Å)   x0 (Å)  y0 (Å)  z0 (Å)  Fx (eV/Å)  Fy (eV/Å)  Fz (eV/Å)  work (eV)
C1    2.504   0.537   0.638   2.484   0.531   0.634   -0.384     -0.704     0.347      0.005
C2    1.382   0.882   1.292   1.374   0.897   1.274   1.076      1.200      -1.466     0.018
C3    0.837   2.306   1.278   0.831   2.293   1.276   -0.384     -0.746     -1.193     0.007
C4    0.615   -0.082  2.030   0.570   -0.076  2.051   -2.059     -1.106     1.347      0.057
O5    0.786   -1.476  1.844   0.785   -1.468  1.838   -0.450     0.202      -0.339     0.002
C6    -0.507  -0.938  1.425   -0.470  -0.925  1.430   2.830      0.809      -0.939     0.055
C7    -0.792  -0.915  -0.059  -0.772  -0.888  -0.021  1.717      -0.178     1.647      0.046
C8    0.195   -1.334  -0.997  0.151   -1.315  -0.973  -3.230     1.168      0.499      0.088
C9    -0.173  -1.230  -2.322  -0.151  -1.249  -2.327  3.244      -1.292     -1.010     0.050
C10   -1.367  -0.745  -2.722  -1.385  -0.750  -2.724  -2.015     0.646      -0.495     0.017
Cl11  -1.775  -0.654  -4.414  -1.765  -0.661  -4.412  0.180      -0.057     0.150      0.001
C12   -2.321  -0.337  -1.806  -2.324  -0.331  -1.792  0.160      0.447      1.366      0.011
C13   -2.000  -0.371  -0.421  -2.012  -0.407  -0.441  -0.078     -0.749     -2.596     0.040
H14   3.077   1.253   0.070   3.062   1.250   0.070   0.040      0.023      0.003      0.000
H15   2.834   -0.513  0.676   2.829   -0.492  0.668   -0.057     0.668      -0.079     0.007
H16   1.523   2.974   0.724   1.487   2.967   0.730   -0.413     -0.330     0.417      0.010
H17   -0.176  2.327   0.774   -0.157  2.319   0.813   1.063      -0.008     0.563      0.021
H18   0.718   2.627   2.294   0.722   2.669   2.295   -0.124     0.478      0.499      0.010
H19   0.439   0.196   3.097   0.410   0.189   3.094   0.096      -0.218     -0.760     0.001
H20   -1.283  -1.193  2.079   -1.301  -1.218  2.064   -1.123     -0.364     0.752      0.009
H21   1.104   -1.720  -0.674  1.100   -1.709  -0.644  1.308      -0.556     0.409      0.000
H22   0.574   -1.567  -3.080  0.558   -1.581  -3.071  -0.839     0.373      0.540      0.007
H23   -3.275  0.058   -2.109  -3.282  0.043   -2.122  -0.100     -0.017     -0.249     0.002
H24   -2.728  -0.091  0.295   -2.741  -0.088  0.291   -0.456     0.309      0.585      0.002

Sum of the work: 0.467 eV. Energy above the relaxed shape: 0.470 eV

# C=C[C@@H](C#CC)OC/C=C\C(C)C

atom  x (Å)   y (Å)   z (Å)   x0 (Å)  y0 (Å)  z0 (Å)  Fx (eV/Å)  Fy (eV/Å)  Fz (eV/Å)  work (eV)
C1    1.296   0.447   4.091   1.272   0.416   4.014   -2.243     -1.950     -6.185     0.295
C2    0.481   1.127   3.217   0.481   1.127   3.217   1.221      -0.457     1.863      0.000
C3    0.017   0.704   1.853   0.017   0.704   1.853   0.131      -0.175     0.163      0.000
C4    0.399   -0.669  1.497   0.399   -0.669  1.497   -0.002     0.046      0.020      0.000
C5    0.706   -1.785  1.155   0.706   -1.785  1.155   0.017      -0.043     -0.011     0.000
C6    1.077   -3.132  0.736   1.077   -3.132  0.736   0.009      -0.012     0.013      0.000
O7    -1.394  0.887   1.837   -1.394  0.887   1.837   0.028      0.017      0.052      0.000
C8    -1.980  0.675   0.555   -1.980  0.675   0.555   0.008      -0.010     -0.035     0.000
C9    -1.539  1.701   -0.444  -1.539  1.701   -0.444  -0.016     -0.025     0.049      0.000
C10   -0.813  1.480   -1.543  -0.813  1.480   -1.543  0.037      0.011      -0.054     0.000
C11   -0.269  0.177   -2.052  -0.269  0.177   -2.052  -0.014     -0.023     0.042      0.000
C12   -0.816  -0.107  -3.449  -0.816  -0.107  -3.449  -0.009     -0.006     -0.027     0.000
C13   1.257   0.231   -2.076  1.257   0.231   -2.076  0.007      0.013      -0.011     0.000
H14   1.626   -0.562  3.721   1.626   -0.562  3.721   -0.135     1.067      0.780      0.000
H15   1.576   0.799   4.976   1.576   0.799   4.976   1.053      1.425      3.426      0.000
H16   0.118   2.102   3.517   0.118   2.102   3.517   -0.088     0.068      -0.104     0.000
H17   0.467   1.375   1.111   0.467   1.375   1.111   0.013      0.016      0.016      0.000
H18   1.820   -3.098  -0.059  1.820   -3.098  -0.059  0.004      0.004      -0.001     0.000
H19   1.492   -3.697  1.569   1.492   -3.697  1.569   -0.003     0.008      -0.008     0.000
H20   0.206   -3.670  0.364   0.206   -3.670  0.364   -0.009     -0.001     0.000      0.000
H21   -1.764  -0.339  0.215   -1.764  -0.339  0.215   -0.004     -0.004     -0.003     0.000
H22   -3.051  0.756   0.731   -3.051  0.756   0.731   0.001      0.007      0.003      0.000
H23   -1.830  2.720   -0.214  -1.830  2.720   -0.214  -0.008     0.019      0.001      0.000
H24   -0.567  2.339   -2.164  -0.567  2.339   -2.164  -0.004     -0.007     0.011      0.000
H25   -0.569  -0.633  -1.386  -0.569  -0.633  -1.386  0.003      0.016      -0.013     0.000
H26   -1.903  -0.177  -3.442  -1.903  -0.177  -3.442  0.015      -0.003     0.003      0.000
H27   -0.535  0.693   -4.137  -0.535  0.693   -4.137  -0.003     -0.004     -0.005     0.000
H28   -0.412  -1.042  -3.840  -0.412  -1.042  -3.840  -0.009     0.015      0.010      0.000
H29   1.661   0.377   -1.074  1.661   0.377   -1.074  0.000      0.000      -0.003     0.000
H30   1.602   1.050   -2.710  1.602   1.050   -2.710  0.000      -0.001     0.008      0.000
H31   1.668   -0.697  -2.476  1.668   -0.697  -2.476  -0.001     -0.011     -0.001     0.000

Sum of the work: 0.295 eV. Energy above the relaxed shape: 0.284 eV

# CO[C@@](O)(CC(N)=O)[Si](C)(C)C

atom  x (Å)   y (Å)   z (Å)   x0 (Å)  y0 (Å)  z0 (Å)  Fx (eV/Å)  Fy (eV/Å)  Fz (eV/Å)  work (eV)
C1    1.852   1.085   -1.304  1.868   1.071   -1.260  1.099      0.633      3.036      0.071
O2    1.612   0.240   -0.128  1.601   0.250   -0.139  -0.769     0.083      -1.527     0.013
C3    0.342   -0.480  -0.223  0.355   -0.449  -0.194  0.135      0.626      1.113      0.027
O4    0.260   -1.331  -1.329  0.286   -1.286  -1.321  -0.801     1.590      -0.202     0.025
C5    0.373   -1.284  1.119   0.383   -1.278  1.097   -0.055     -0.329     -1.044     0.010
C6    1.620   -2.160  1.102   1.610   -2.160  1.099   -0.979     0.322      -0.391     0.005
N7    2.476   -1.990  2.087   2.468   -2.008  2.134   1.978      0.573      2.167      0.038
O8    1.811   -2.988  0.240   1.798   -2.987  0.216   -0.117     -0.795     -1.119     0.014
Si9   -1.218  0.686   -0.305  -1.205  0.673   -0.274  0.632      -0.189     1.728      0.032
C10   -1.473  1.295   -1.977  -1.481  1.287   -2.014  -0.960     -0.845     -2.275     0.049
C11   -2.664  -0.365  0.222   -2.664  -0.378  0.230   -0.801     0.289      0.250      -0.001
C12   -0.997  2.132   0.924   -0.981  2.086   0.928   2.580      -2.549     0.422      0.080
H13   2.927   1.351   -1.178  2.922   1.333   -1.212  -0.830     -0.081     -0.444     0.010
H14   1.683   0.554   -2.191  1.667   0.542   -2.191  -0.311     -0.651     -1.250     0.006
H15   1.248   2.004   -1.208  1.275   1.989   -1.231  0.200      -0.389     -0.307     0.009
H16   0.839   -2.049  -1.161  0.847   -2.059  -1.136  1.106      -1.521     0.298      0.016
H17   0.367   -0.597  1.964   0.363   -0.616  1.962   -0.166     -0.104     -0.027     0.001
H18   -0.495  -1.964  1.110   -0.493  -1.925  1.126   0.285      0.353      0.285      0.009
H19   3.382   -2.475  2.114   3.348   -2.492  2.075   -1.031     0.326      -0.347     0.022
H20   2.389   -1.190  2.696   2.418   -1.187  2.706   -0.016     -0.277     -0.185     -0.002
H21   -0.775  2.044   -2.303  -0.783  2.073   -2.299  0.127      0.564      0.021      0.008
H22   -1.342  0.456   -2.736  -1.370  0.463   -2.719  -0.297     0.806      0.971      0.015
H23   -2.524  1.659   -2.077  -2.492  1.685   -2.113  0.808      -0.082     -0.051     0.013
H24   -3.637  0.197   0.112   -3.592  0.179   0.096   0.940      -0.665     0.035      0.027
H25   -2.682  -1.277  -0.373  -2.719  -1.276  -0.388  -0.215     0.052      -0.177     0.005
H26   -2.588  -0.697  1.267   -2.611  -0.687  1.275   -0.009     0.251      -0.189     0.001
H27   -1.814  2.752   0.928   -1.852  2.744   0.911   -1.964     1.591      0.013      0.031
H28   -0.863  1.696   1.959   -0.863  1.723   1.949   -0.113     0.558      -1.017     0.013
H29   -0.079  2.692   0.668   -0.103  2.683   0.684   -0.454     -0.138     0.212      0.008

Sum of the work: 0.556 eV. Energy above the relaxed shape: 0.549 eV

# O=c1cc(Cl)[nH]c(=O)[nH]1

atom  x (Å)   y (Å)   z (Å)   x0 (Å)  y0 (Å)  z0 (Å)  Fx (eV/Å)  Fy (eV/Å)  Fz (eV/Å)  work (eV)
O1    -1.558  -0.952  -1.977  -1.647  -0.829  -1.939  -17.749    -15.269    -26.392    -0.651
C2    -1.115  -0.523  -1.210  -0.892  -0.431  -1.079  22.302     15.819     26.814     4.971
C3    0.053   0.674   -1.366  -0.027  0.735   -1.193  -1.249     -1.984     4.641      0.391
C4    0.789   1.023   -0.246  0.760   1.061   -0.156  -2.274     -0.329     -3.453     -0.129
Cl5   1.869   2.342   -0.274  1.816   2.407   -0.178  0.123      -0.118     0.290      0.007
N6    0.611   0.365   0.922   0.782   0.344   1.010   7.159      6.254      4.158      0.729
C7    0.005   -0.708  1.113   0.002   -0.782  1.219   -1.013     -9.814     7.731      0.774
O8    0.069   -1.592  2.243   0.035   -1.411  2.249   0.134      5.399      -4.147     0.474
N9    -0.556  -1.322  0.131   -0.797  -1.099  0.146   1.929      5.076      -7.272     0.279
H10   -0.076  1.308   -2.135  -0.039  1.304   -2.105  0.051      1.898      -2.719     -0.044
H11   1.405   0.651   1.714   1.386   0.614   1.767   -3.066     -1.170     -2.449     -0.014
H12   -1.267  -1.796  0.344   -1.381  -1.914  0.261   -6.347     -5.762     2.799      0.586

Sum of the work: 7.374 eV. Energy above the relaxed shape: 7.751 eV

# FC[C@@H]1C[C@@H]1/C=C/C(F)F

atom  x (Å)   y (Å)   z (Å)   x0 (Å)  y0 (Å)  z0 (Å)  Fx (eV/Å)  Fy (eV/Å)  Fz (eV/Å)  work (eV)
F1    -1.560  3.196   -0.810  -1.606  3.184   -0.755  -0.456     0.965      -0.270     -0.003
C2    -1.061  1.959   -0.976  -1.038  1.918   -0.854  1.198      -2.071     4.348      0.321
C3    -1.583  1.037   0.239   -1.576  1.048   0.232   0.980      1.807      -1.425     0.018
C4    -0.957  1.092   1.629   -0.944  1.057   1.587   -1.679     -1.202     -1.200     0.035
C5    -0.832  -0.126  0.774   -0.797  -0.164  0.710   0.601      -2.567     -1.222     0.098
C6    0.464   -0.494  0.140   0.515   -0.506  0.138   0.956      -2.147     -0.338     0.038
C7    0.926   -1.757  -0.179  0.893   -1.754  -0.134  -4.625     1.596      2.843      0.143
C8    2.221   -2.052  -0.670  2.222   -2.101  -0.707  1.263      -1.572     -1.328     0.064
F9    2.916   -0.974  -1.025  2.934   -0.988  -1.018  0.471      0.750      -0.095     -0.001
F10   2.064   -2.829  -1.788  2.054   -2.805  -1.864  -0.088     -0.154     -1.059     0.039
H11   -1.272  1.542   -1.906  -1.286  1.529   -1.840  -0.722     -0.494     -1.572     -0.044
H12   0.020   1.958   -0.815  0.041   2.043   -0.780  0.027      0.476      -0.445     0.013
H13   -2.620  0.894   0.156   -2.648  0.913   0.197   -1.253     -0.115     0.302      0.023
H14   -1.574  1.024   2.491   -1.581  0.981   2.454   -0.491     0.050      0.396      -0.007
H15   -0.080  1.610   1.755   -0.065  1.672   1.714   1.811      1.335      0.163      0.052
H16   -1.403  -1.074  0.936   -1.409  -1.016  0.970   0.179      1.200      0.333      0.040
H17   1.171   0.248   -0.123  1.211   0.299   -0.059  0.416      1.110      0.012      0.037
H18   0.245   -2.616  0.090   0.241   -2.598  0.055   1.077      0.778      -0.492     0.013
H19   2.835   -2.715  -0.089  2.839   -2.712  -0.048  0.337      0.253      1.048      0.023

Sum of the work: 0.902 eV. Energy above the relaxed shape: 0.917 eV